Reaction enthalpies from bond strengths (calculated, gas phase, 298.15 K, bond dissociation enthalpies in kcal/mol, machine-learned potential, ±0.5 kcal/mol)

CN(C=O)C[N+](=O)[O-] + CCl → CN(C)C=O + O=[N+]([O-])CCl; broken N-C in CN(C=O)C[N+](=O)[O-] 93.8, C-Cl in CCl 83.6; formed N-C in CN(C)C=O 92.5, C-Cl in O=[N+]([O-])CCl 77.2; ΔH 177.4 - 169.7 = 7.7 kcal/mol

CCc1cnc(F)nc1 + N → NF + CCc1cncnc1; broken F-C in CCc1cnc(F)nc1 129.5, N-H in N 107.2; formed F-N in NF 69.7, C-H in CCc1cncnc1 109.1; ΔH 236.7 - 178.8 = 57.9 kcal/mol